Conformers, calculated (gas phase, atoms numbered as in the SMILES, hydrogens last, ±0.1 kcal/mol):

**Br/C=C/c1cccc([C@H]2CO2)c1**

conformer: shape | ΔE (kcal/mol)
1: C2-C3-C4-C5 160°; C7-C8-C9-C10 126° | 0.00
2: C2-C3-C4-C5 -12°; C7-C8-C9-C10 130° | 0.12
3: C2-C3-C4-C5 176°; C7-C8-C9-C10 -49° | 0.20
4: C2-C3-C4-C5 -12°; C7-C8-C9-C10 -50° | 0.23

**Brc1cccc(/C=C\c2ccccc2)c1**

1: C5-C6-C7-C8 -143°; C7-C8-C9-C10 -142° | 0.00
2: C5-C6-C7-C8 41°; C7-C8-C9-C10 -142° | 0.12